Bond dissociation enthalpies (calculated, gas phase, 298.15 K, some bonds left out, from a machine-learned potential, ±0.6 kcal/mol)

**CC(C)(C)c1cccc2cc(S)[nH]c12**

bond	radicals formed	bond dissociation enthalpy (kcal/mol)
C-C	methyl radical, [CH3] + C[C](C)c1cccc2cc(S)[nH]c12	75.4
C-S	CC(C)(C)c1cccc2c[c][nH]c12 + sulfanyl radical, [SH]	94.9
C-H	[CH2]C(C)(C)c1cccc2cc(S)[nH]c12 + hydrogen atom, [H]	100.2
C-H	CC(C)(C)c1[c]ccc2cc(S)[nH]c12 + hydrogen atom, [H]	111.2
C-H	CC(C)(C)c1c[c]cc2cc(S)[nH]c12 + hydrogen atom, [H]	112.9
C-H	CC(C)(C)c1cc[c]c2cc(S)[nH]c12 + hydrogen atom, [H]	113.5
C-H	CC(C)(C)c1cccc2[c]c(S)[nH]c12 + hydrogen atom, [H]	120.4
S-H	CC(C)(C)c1cccc2cc([S])[nH]c12 + hydrogen atom, [H]	71.7
N-H	CC(C)(C)c1cccc2c1[N]C(S)=C2 + hydrogen atom, [H]	87.3

**CC(C)(C)c1cccc2cc([N+](=O)[O-])[nH]c12**

bond	radicals formed	bond dissociation enthalpy (kcal/mol)
C-C	methyl radical, [CH3] + C[C](C)c1cccc2cc([N+](=O)[O-])[nH]c12	75.1
C-C	tert-butyl radical, C[C](C)C + O=[N+]([O-])c1cc2ccc[c]c2[nH]1	99.7
C-H	[CH2]C(C)(C)c1cccc2cc([N+](=O)[O-])[nH]c12 + hydrogen atom, [H]	100.4
C-H	CC(C)(C)c1[c]ccc2cc([N+](=O)[O-])[nH]c12 + hydrogen atom, [H]	111.4
C-H	CC(C)(C)c1c[c]cc2cc([N+](=O)[O-])[nH]c12 + hydrogen atom, [H]	113.1
C-H	CC(C)(C)c1cc[c]c2cc([N+](=O)[O-])[nH]c12 + hydrogen atom, [H]	114.0
C-H	CC(C)(C)c1cccc2[c]c([N+](=O)[O-])[nH]c12 + hydrogen atom, [H]	121.9
N-H	CC(C)(C)c1cccc2c1[N]C([N+](=O)[O-])=C2 + hydrogen atom, [H]	93.0
C-N	CC(C)(C)c1cccc2c[c][nH]c12 + O=[N+][O-]	80.0